Relaxed molecules: calculated positions (Å); atoms in no particular order

atom,x (Å),y (Å),z (Å)
C1,1.768,-2.065,0.787
H2,3.807,-2.133,1.442
C3,3.470,-0.495,0.092
H4,0.478,0.206,-1.363
N5,-0.508,-1.913,-0.061
H6,5.460,-0.695,0.435
C7,1.208,-0.303,-0.747
N8,-1.479,-0.017,0.877
H9,2.798,1.036,-1.257
H10,-2.493,1.635,1.631
H11,-0.686,-2.781,-0.535
C12,-2.559,0.924,0.805
H13,1.467,-2.923,1.374
C14,3.081,-1.618,0.825
O15,-1.644,1.699,-1.258
C16,2.514,0.163,-0.684
N17,4.772,-0.003,0.185
C18,-3.838,2.498,-0.766
H19,-3.499,0.385,0.911
H20,-0.551,0.372,0.849
H21,-4.616,1.800,-1.077
C22,0.822,-1.419,-0.004
O23,-2.753,-1.620,-0.125
C24,-2.585,1.714,-0.496
H25,5.068,0.537,-0.611
H26,-4.189,2.997,0.137
C27,-1.651,-1.198,0.188
H28,-3.665,3.221,-1.557

Bonds of each atom but hydrogen, with their lengths:
C1: H13 1.082, C14 1.388, C22 1.392
C3: C14 1.396, C16 1.396, N17 1.395
N5: H11 1.005, C22 1.420, C27 1.371
C7: H4 1.082, C16 1.388, C22 1.395
N8: C12 1.434, H20 1.007, C27 1.378
C12: N8 1.434, H10 1.092, H19 1.089, C24 1.522
C14: C1 1.388, H2 1.083, C3 1.396
O15: C24 1.211
C16: C3 1.396, C7 1.388, H9 1.082
N17: C3 1.395, H6 1.007, H25 1.006
C18: H21 1.091, C24 1.503, H26 1.090, H28 1.086
C22: C1 1.392, N5 1.420, C7 1.395
O23: C27 1.221
C24: C12 1.522, O15 1.211, C18 1.503
C27: N5 1.371, N8 1.378, O23 1.221

Double bonds: O15=C24, O23=C27
Aromatic bonds: C1:C14, C1:C22, C3:C14, C3:C16, C7:C16, C7:C22

SMILES: CC(=O)CNC(=O)Nc1ccc(N)cc1

Atoms in the order of the SMILES: C18, C24, O15, C12, N8, C27, O23, N5, C22, C7, C16, C3, N17, C14, C1


atom,x (Å),y (Å),z (Å)
H1,2.021,-1.197,0.211
N2,-3.483,-0.541,1.107
C3,1.009,-0.878,0.398
H4,2.207,0.792,-3.466
C5,-2.356,-0.837,1.995
C6,1.711,0.197,-2.700
C7,0.363,0.165,-0.244
H8,2.453,-0.421,-2.193
H9,-1.635,0.846,-0.011
H10,-4.343,-0.494,1.634
H11,0.286,-2.274,1.991
H12,-2.401,-1.823,2.468
C13,0.103,-1.445,1.328
H14,2.006,2.718,0.083
H15,-2.378,-0.096,2.798
H16,2.819,2.743,-1.485
H17,-3.590,-1.282,0.426
C18,-1.075,-0.734,1.240
H19,0.983,-0.451,-3.185
N20,-0.901,0.230,0.294
H21,3.029,1.352,-0.397
C22,2.324,2.101,-0.756
P23,0.850,1.328,-1.536

Bonds of each atom but hydrogen, with their lengths:
N2: C5 1.465, H10 1.010, H17 1.012
C3: H1 1.077, C7 1.385, C13 1.417
C5: N2 1.465, H12 1.095, H15 1.093, C18 1.491
C6: H4 1.089, H8 1.091, H19 1.089, P23 1.837
C7: C3 1.385, N20 1.375, P23 1.805
C13: C3 1.417, H11 1.077, C18 1.379
C18: C5 1.491, C13 1.379, N20 1.362
N20: C7 1.375, H9 1.006, C18 1.362
C22: H14 1.089, H16 1.090, H21 1.089, P23 1.838
P23: C6 1.837, C7 1.805, C22 1.838

Aromatic bonds: C3:C7, C3:C13, C7:N20, C13:C18, C18:N20

SMILES: CP(C)c1ccc(CN)[nH]1

Atoms in the order of the SMILES: C22, P23, C6, C7, C3, C13, C18, C5, N2, N20


atom,x (Å),y (Å),z (Å)
F1,1.085,-4.380,-2.217
C2,0.723,-2.290,-1.184
C3,1.244,-1.668,-0.128
H4,0.518,-1.738,-2.096
H5,1.349,0.239,-1.078
C6,-1.641,0.935,-1.391
H7,-0.672,-3.905,-1.387
H8,-2.056,-0.062,-1.310
H9,2.647,-0.076,0.087
O10,0.929,0.484,0.943
H11,-0.485,3.376,0.333
H12,0.891,2.700,-0.512
C13,-1.074,1.180,1.999
H14,0.695,1.525,3.077
H15,-0.885,2.024,3.910
C16,-0.474,0.583,0.761
H17,-1.925,1.526,-2.251
C18,-0.197,2.777,-0.532
H19,1.442,-2.221,0.784
H20,0.664,-4.215,-0.255
H21,-0.900,-0.417,0.615
H22,-2.155,1.262,1.980
H23,-0.499,3.295,-1.439
C24,-0.818,1.416,-0.458
C25,0.389,-3.740,-1.195
C26,-0.381,1.602,3.053
C27,1.584,-0.210,-0.108

Bonds of each atom but hydrogen, with their lengths:
F1: C25 1.392
C2: C3 1.332, H4 1.086, C25 1.488
C3: C2 1.332, H19 1.085, C27 1.497
C6: H8 1.083, H17 1.081, C24 1.334
O10: C16 1.418, C27 1.420
C13: C16 1.500, H22 1.084, C26 1.330
C16: O10 1.418, C13 1.500, H21 1.097, C24 1.516
C18: H11 1.091, H12 1.091, H23 1.087, C24 1.498
C24: C6 1.334, C16 1.516, C18 1.498
C25: F1 1.392, C2 1.488, H7 1.091, H20 1.089
C26: C13 1.330, H14 1.079, H15 1.080
C27: C3 1.497, H5 1.094, H9 1.089, O10 1.420

Double bonds: C2=C3, C6=C24, C13=C26

SMILES: C=C[C@H](OC/C=C/CF)C(=C)C

Atoms in the order of the SMILES: C26, C13, C16, O10, C27, C3, C2, C25, F1, C24, C6, C18


atom,x (Å),y (Å),z (Å)
H1,0.335,2.318,-0.052
H2,1.643,-1.711,-1.337
H3,0.093,1.782,2.403
H4,-1.597,-0.028,-0.337
C5,0.227,-0.115,-1.484
H6,1.683,-0.617,0.032
H7,0.939,0.580,-1.937
C8,1.013,-1.126,-0.657
C9,-0.438,1.644,0.329
C10,-0.870,0.665,-0.762
N11,0.114,-1.969,0.141
H12,0.641,-2.695,0.610
C13,0.060,1.014,1.629
H14,-1.409,1.235,-1.522
H15,-0.641,-0.777,1.532
H16,-0.545,-2.441,-0.466
H17,-0.240,-0.653,-2.315
H18,-1.304,2.263,0.573
O19,-0.785,-0.009,2.110
H20,1.083,0.643,1.512

Bonds of each atom but hydrogen, with their lengths:
C5: H7 1.093, C8 1.524, C10 1.527, H17 1.095
C8: H2 1.096, C5 1.524, H6 1.088, N11 1.468
C9: H1 1.094, C10 1.528, C13 1.528, H18 1.092
C10: H4 1.091, C5 1.527, C9 1.528, H14 1.092
N11: C8 1.468, H12 1.012, H16 1.013
C13: H3 1.091, C9 1.528, O19 1.411, H20 1.094
O19: C13 1.411, H15 0.972

SMILES: NCCCCCO

Atoms in the order of the SMILES: N11, C8, C5, C10, C9, C13, O19